Computed geometry and vibrations (gas phase, Å, at the energy minimum)

**CC(C)(C)[C@@H]1CCCCO1, C9H18O**

Harmonic vibrations (cm^-1): 59, 113, 189, 221, 243, 253, 262, 290, 319, 337, 354, 398, 446, 459, 474, 540, 565, 780, 830, 858, 876, 925, 945, 951, 954, 958, 963, 1032, 1038, 1061, 1074, 1098, 1138, 1148, 1204, 1232, 1245, 1271, 1295, 1300, 1316, 1345, 1369, 1380, 1390, 1398, 1399, 1405, 1416, 1429, 1479, 1486, 1487, 1494, 1497, 1498, 1510, 1511, 1514, 1530, 2928, 2974, 3019, 3026, 3029, 3035, 3036, 3044, 3080, 3088, 3096, 3097, 3101, 3102, 3106, 3115, 3126, 3133
Zero-point energy: 680.0 kJ/mol
Entropy at 298.15 K (vibrations below 60 cm^-1 counted as 60): 415.5 J/(mol K)
Rotational constants (GHz): 2.329, 0.931, 0.807

28
CC(C)(C)[C@@H]1CCCCO1
C 1.892 1.547 -0.527
C 1.362 0.115 -0.487
C 2.071 -0.667 0.617
C 1.647 -0.551 -1.834
C -0.158 0.136 -0.268
C -0.631 0.817 1.011
C -2.151 0.733 1.128
C -2.608 -0.713 0.985
C -2.026 -1.304 -0.285
O -0.613 -1.213 -0.297
H 2.948 1.541 -0.797
H 1.801 2.042 0.439
H 1.361 2.144 -1.271
H 1.678 -1.681 0.684
H 1.956 -0.187 1.589
H 3.138 -0.725 0.401
H 2.718 -0.536 -2.039
H 1.307 -1.584 -1.836
H 1.140 -0.022 -2.643
H -0.607 0.666 -1.124
H -0.172 0.319 1.869
H -0.312 1.859 1.020
H -2.607 1.333 0.334
H -2.483 1.154 2.077
H -2.260 -1.300 1.837
H -3.698 -0.780 0.957
H -2.261 -2.362 -0.382
H -2.433 -0.779 -1.160

**C[C@@H]1C[C@H]2CCNC[C@@H]2[C@H]1S, C9H17NS**

Harmonic vibrations (cm^-1): 43, 110, 152, 183, 229, 243, 259, 282, 342, 360, 382, 428, 435, 496, 497, 548, 610, 763, 798, 819, 865, 894, 908, 922, 937, 951, 981, 1012, 1036, 1070, 1080, 1104, 1138, 1150, 1153, 1168, 1176, 1194, 1221, 1232, 1250, 1278, 1290, 1307, 1323, 1327, 1339, 1348, 1363, 1374, 1391, 1409, 1412, 1431, 1483, 1487, 1499, 1504, 1505, 1508, 1512, 2690, 2923, 2931, 2974, 3004, 3024, 3025, 3032, 3038, 3050, 3082, 3085, 3088, 3090, 3100, 3112, 3545
Zero-point energy: 659.8 kJ/mol
Entropy at 298.15 K (vibrations below 60 cm^-1 counted as 60): 425.4 J/(mol K)
Rotational constants (GHz): 1.451, 0.720, 0.519

28
C[C@@H]1C[C@H]2CCNC[C@@H]2[C@H]1S
C 2.422 -1.685 -1.237
C 1.058 -1.026 -1.357
C 1.094 0.519 -1.197
C 0.317 0.797 0.088
C -0.307 2.162 0.306
C -1.142 2.113 1.582
N -2.143 1.053 1.491
C -1.546 -0.275 1.362
C -0.751 -0.291 0.077
C 0.078 -1.518 -0.262
S -0.844 -3.018 -0.675
H 2.897 -1.408 -0.294
H 3.081 -1.378 -2.048
H 2.330 -2.771 -1.266
H 0.632 -1.282 -2.329
H 2.116 0.900 -1.164
H 0.592 1.001 -2.038
H 0.974 0.586 0.943
H 0.455 2.939 0.391
H -0.952 2.412 -0.540
H -1.659 3.059 1.737
H -0.461 1.961 2.435
H -2.747 1.083 2.300
H -0.870 -0.515 2.200
H -2.339 -1.022 1.346
H -1.440 -0.088 -0.752
H 0.651 -1.810 0.625
H -1.497 -2.500 -1.724